Calculated isomers (isolated molecules, 298.15 K, ±0.19 kcal/mol)

**C6H12N2S**

isomer: enthalpy above the lowest of these (kcal/mol)
- NN[C@H]1CC[C@H]2C[C@H]2S1: 1.8
- NN[C@H]1CC[C@@H]2C[C@@H]2S1: 0.0

**C6H11FO**

- OC[C@H]1CC[C@H](F)C1: 0.4
- OC[C@H]1CC[C@@H](F)C1: 0.0

**C10H18S**

- C1CC[C@H]2CCCC[C@H]2SC1: 1.5
- C1CC[C@H]2CCCC[C@@H]2SC1: 0.0